Reaction energies, computed (isolated molecules, 298.15 K, machine-learned potential, ±3 kJ/mol)

reaction	heat of reaction (kJ/mol)
NCc1nocc1F + chlorine, ClCl -> NCc1noc(Cl)c1F + hydrogen chloride, Cl	-105.0
NCc1nocc1F + chlorine, ClCl -> NC(Cl)c1nocc1F + hydrogen chloride, Cl	-132.5
NCc1nocc1F + nitric acid, O[N+](=O)[O-] -> NCc1noc([N+](=O)[O-])c1F + water, O	-77.8
Cc1ccc(CO)nc1 + nitric acid, O[N+](=O)[O-] -> Cc1ccc(CO)nc1[N+](=O)[O-] + water, O	-112.9
Cc1ccc(CO)nc1 + chlorine, ClCl -> Cc1cnc(CO)cc1Cl + hydrogen chloride, Cl	-125.4
Cc1ccc(CO)nc1 + chlorine, ClCl -> Cc1ccc(C(O)Cl)nc1 + hydrogen chloride, Cl	-141.0
Cc1ccc(CO)nc1 + chlorine, ClCl -> OCc1ccc(CCl)cn1 + hydrogen chloride, Cl	-110.7